## Deprotonation enthalpy by substituent, computed (gas phase, 298.15 K, ±1.8 kJ/mol)

substituent,molecule,product,deprotonation enthalpy (kJ/mol)
nitro,NCC(N)C[N+](=O)[O-],NCC(N)[CH-][N+](=O)[O-],1468.8
formyl,NCC(N)CC=O,NCC(N)[CH-]C=O,1502.6
acetyl,CC(=O)CC(N)CN,CC(=O)[CH-]C(N)CN,1507.4
carboxy,NCC(N)CC(=O)O,NCC(N)[CH-]C(=O)O,1522.2
methylsulfonyl,CS(=O)(=O)CC(N)CN,CS(=O)(=O)[CH-]C(N)CN,1522.4
methoxycarbonyl,COC(=O)CC(N)CN,COC(=O)[CH-]C(N)CN,1528.1
cyano,N#CCC(N)CN,N#C[CH-]C(N)CN,1540.8
carbamoyl,NCC(N)CC(N)=O,NCC(N)[CH-]C(N)=O,1547.6